# Isomers (computed, isolated molecules, 298.15 K, ±0.3 kcal/mol)

## C5H9OP

{"isomer": "CP(C)/C=C/C=O", "delta_h_relative_to_the_lowest_isomer_listed_kcal_per_mol": 0.0}
{"isomer": "O=CC[P@@H]C1CC1", "delta_h_relative_to_the_lowest_isomer_listed_kcal_per_mol": 14.5}
{"isomer": "C#C[P@@H]CCCO", "delta_h_relative_to_the_lowest_isomer_listed_kcal_per_mol": 31.8}
{"isomer": "CP(C)CC#CO", "delta_h_relative_to_the_lowest_isomer_listed_kcal_per_mol": 31.9}

## C10H13ClN2O3

{"isomer": "CO[C@@](Cl)(c1nnccc1C)[C@@H](O)C(C)=O", "delta_h_relative_to_the_lowest_isomer_listed_kcal_per_mol": 0.0}
{"isomer": "CO[C@@](Cl)(c1nnccc1C)[C@H](O)C(C)=O", "delta_h_relative_to_the_lowest_isomer_listed_kcal_per_mol": 1.3}